Bond dissociation enthalpies, computed (isolated molecules, 298.15 K, from a machine-learned potential, ±2 kJ/mol):

NCC=Cc1cccc(S)c1

bond: radicals formed, bond dissociation enthalpy (kJ/mol)
C-C: [CH]=CCN + Sc1c[c]ccc1, 488.1
C-H: NCC=Cc1cc[c]c(S)c1 + [H] (hydrogen atom), 473.5
C-H: NCC=Cc1[c]ccc(S)c1 + [H] (hydrogen atom), 472.2
C-H: NCC=Cc1c[c]cc(S)c1 + [H] (hydrogen atom), 470.5
C-H: NCC=Cc1[c]c(S)ccc1 + [H] (hydrogen atom), 469.7
C-H: NC[C]=Cc1cccc(S)c1 + [H] (hydrogen atom), 451.4
C-H: NCC=[C]c1cccc(S)c1 + [H] (hydrogen atom), 436.3
N-H: [NH]CC=Cc1cccc(S)c1 + [H] (hydrogen atom), 419.4
C-C: [CH2]N + [CH]=Cc1cccc(S)c1, 391.8
C-S: NCC=Cc1c[c]ccc1 + [SH] (sulfanyl radical), 366.9
S-H: NCC=Cc1cccc([S])c1 + [H] (hydrogen atom), 335.8
C-H: N[CH]C=Cc1cccc(S)c1 + [H] (hydrogen atom), 306.0
C-N: [NH2] (amino radical) + [CH2]C=Cc1cccc(S)c1, 278.3

CC(C)C(C)(C)CBr

C-H: [CH2]C(C)(CBr)C(C)C + [H] (hydrogen atom), 426.5
C-H: [CH2]C(C)C(C)(C)CBr + [H] (hydrogen atom), 422.5
C-H: CC(C)C(C)(C)[CH]Br + [H] (hydrogen atom), 413.0
C-H: C[C](C)C(C)(C)CBr + [H] (hydrogen atom), 404.5
C-C: C[C](C)C(C)C + [CH2]Br, 362.1
C-C: [CH3] (methyl radical) + C[CH]C(C)(C)CBr, 361.9
C-C: C[C](CBr)C(C)C + [CH3] (methyl radical), 340.0
C-C: C[CH]C (isopropyl radical) + C[C](C)CBr, 327.5
C-Br: [CH2]C(C)(C)C(C)C + [Br] (bromine atom), 300.9